# Enthalpies of isomers, computed (gas phase, 298.15 K)

## C14H13NO (±1.1 kJ/mol)

isomer,enthalpy above the lowest of these (kJ/mol)
N#Cc1ccc(/C=C/C=C/C=C\CO)cc1,6.9
N#Cc1ccc(/C=C/C=C\C=C/CO)cc1,14.2
N#Cc1ccc(/C=C/C=C\C=C\CO)cc1,6.6
N#Cc1ccc(/C=C/C=C/C=C/CO)cc1,0.0

## C15H22OS (±3 kJ/mol)

isomer,enthalpy above the lowest of these (kJ/mol)
CC(C)(C)c1ccc(/C=C/[C@H]2CCCOC2)s1,47.4
COc1ccc(SC[C@H]2CCCC[C@@H]2C)cc1,0.0
CO[C@H]1C[C@H](C)c2cc(C)ccc2C[C@H]1SC,3.9

## C7H6FNO (±1.9 kJ/mol)

isomer,enthalpy above the lowest of these (kJ/mol)
NC(=O)c1ccccc1F,0.0
NC(=O)c1ccc(F)cc1,0.8
CC(=O)c1cncc(F)c1,82.8
C#CCc1cc(CF)on1,384.3
NC(=O)c1cccc(F)c1,2.3
Nc1cc(F)cc(C=O)c1,64.9

## C12H14O (±1 kJ/mol)

isomer,enthalpy above the lowest of these (kJ/mol)
C=CO[C@H](/C=C/C)c1ccccc1,0.0
C=CO[C@H](/C=C\C)c1ccccc1,6.3

## C21H38N2S (±1.4 kJ/mol)

isomer,enthalpy above the lowest of these (kJ/mol)
CC(C)[C@]1([C@H](C)C(C)(C)C)C[C@@](CN)(C(C)(C)C)Cc2cnsc21,3.6
CC(C)[C@]1([C@@H](C)C(C)(C)C)C[C@@](CN)(C(C)(C)C)Cc2cnsc21,1.8
CC(C)[C@]1([C@@H](C)C(C)(C)C)C[C@](CN)(C(C)(C)C)Cc2cnsc21,0.0
CC(C)[C@]1([C@H](C)C(C)(C)C)C[C@](CN)(C(C)(C)C)Cc2cnsc21,6.0

## C12H14O2S (±1 kJ/mol)

isomer,enthalpy above the lowest of these (kJ/mol)
C[S@](=O)/C=C\[C@H]1C[C@H]1Oc1ccccc1,5.7
C[S@](=O)/C=C/[C@H]1C[C@H]1Oc1ccccc1,0.0
C[S@](=O)/C=C/[C@@H]1C[C@@H]1Oc1ccccc1,0.7
C[S@](=O)/C=C/[C@H]1C[C@@H]1Oc1ccccc1,0.4

## C9H11NO2 (±0.9 kJ/mol)

isomer,enthalpy above the lowest of these (kJ/mol)
C/N=C(/CC(C)=O)c1ccco1,1.1
C/N=C(\CC(C)=O)c1ccco1,0.0

## C5H7FS2 (±1.5 kJ/mol)

isomer,enthalpy above the lowest of these (kJ/mol)
C=C[C@H](F)S/C=C\S,36.2
C#CCCSSCF,77.5
F[C@]1(S)[C@H]2CCS[C@H]21,0.0
C#CCSSCCF,80.5